Calculated enthalpies of isomers (isolated molecules, 298.15 K)

**C9H8N2O3 (±0.6 kcal/mol)**

isomer: enthalpy above the lowest of these (kcal/mol)
N#Cc1ccc([N+](=O)[O-])cc1CCO: 0.0
C=C/C=C/c1ccc(O)c([N+](=O)[O-])n1: 12.9

**C9H14O2 (±0.2 kcal/mol)**

CC(=O)[C@H]1CC[C@@H](C(C)=O)C1: 0.0
CC(=O)[C@H]1CC[C@H](C(C)=O)C1: 0.4

**C14H19NO5S (±0.9 kcal/mol)**

CCN(C(=O)O)c1oc(C=O)c2c1CC[C@H](SC)[C@@H]2OC: 0.0
OCC[C@H]1COC[C@]1(S)[C@@H](O)c1cc(O)nc2c1C[C@@H]2O: 24.7
CO[C@H]1CC[C@]2(COc3cc(C)ccc3S(N)(=O)=O)O[C@H]12: 29.0

**C9H19NSi (±0.2 kcal/mol)**

C=C[C@H](C)N/C=C/[Si](C)(C)C: 0.0
C=C[C@H](C)N/C=C\[Si](C)(C)C: 1.2

**C12H15BrN2 (±0.7 kcal/mol)**

CN(C)[C@H](Br)CCc1ccc(C#N)cc1: 0.0
CN(C)CC[C@H](Br)c1ccc(C#N)cc1: 7.0

**C15H22N2 (±0.3 kcal/mol)**

C=C[C@]1(C)c2ncncc2CC[C@H]1CC(C)C: 0.0
C=C[C@]1(C)c2ncncc2CC[C@@H]1CC(C)C: 0.6